**Tautomers (calculated, gas phase, 298.15 K, ±0.3 kcal/mol)**

tautomer A,tautomer B,ΔH (A to B) (kcal/mol),ΔG (A to B) (kcal/mol),B at equilibrium (%)
S=C1CSC(Cl)=N1,Sc1csc(Cl)n1,-7.8,-8.5,>99
S=C1CSC=N1,Sc1cscn1,-10.3,-10.7,>99
S=c1[nH]c(-c2ccccc2)cs1,Sc1nc(-c2ccccc2)cs1,2.2,1.7,5
S=c1[nH]c(Br)cs1,Sc1nc(Br)cs1,1.0,0.5,28
S=c1[nH]c(Cc2ccccc2)cs1,Sc1nc(Cc2ccccc2)cs1,2.7,2.1,3
S=c1[nH]c(Cl)cs1,Sc1nc(Cl)cs1,0.8,0.3,39